**Bonds broken and formed, calculated (gas phase, 298.15 K, bond dissociation enthalpies in kJ/mol, ±1.9 kJ/mol)**

C#CCSCC#C + water, O -> hydroxyacetylene, C#CO + C#CCSC
Broken: C-C in C#CCSCC#C 491.9, O-H in water, O 496.4
Formed: C-O in hydroxyacetylene, C#CO 512.3, C-H in C#CCSC 395.9
ΔH = 988.3 - 908.2 = 80.1 kJ/mol

CC(=NO)[N+](=O)[O-] + hydrogen, [H][H] -> CC=NO + O=[NH+][O-]
Broken: C-N in CC(=NO)[N+](=O)[O-] 252.3, H-H in hydrogen, [H][H] 435.4
Formed: C-H in CC=NO 435.7, N-H in O=[NH+][O-] 294.5
ΔH = 687.7 - 730.2 = -42.5 kJ/mol